**Calculated bond dissociation enthalpy by substituent (isolated molecules, 298.15 K, ±0.6 kcal/mol)**

substituent    molecule                    product                             bond dissociation enthalpy (kcal/mol)
dimethylamino  CC(=O)NCNC(=O)C(N)N(C)C     CC(=O)NC[N]C(=O)C(N)N(C)C + [H]     112.9
formyl         CC(=O)NCNC(=O)C(N)C=O       CC(=O)NC[N]C(=O)C(N)C=O + [H]       115.4
isopropyl      CC(=O)NCNC(=O)C(N)C(C)C     CC(=O)NC[N]C(=O)C(N)C(C)C + [H]     111.3
phenyl         CC(=O)NCNC(=O)C(N)c1ccccc1  CC(=O)NC[N]C(=O)C(N)c1ccccc1 + [H]  111.0
fluoro         CC(=O)NCNC(=O)C(N)F         CC(=O)NC[N]C(=O)C(N)F + [H]         111.8